# Computed dissociation curves (gas phase, molecules kept rigid in the shapes that they have in contact, zero with the same shapes far apart, machine-learned potential, ±0.4 kJ/mol)

## C#CCCP and Oc1ccccc1, C···O

distance (Å): energy (kJ/mol)
2.76: -15.8
2.96: -28.6
3.16: -31.5
3.36: -29.8
3.56: -26.3
3.86: -20.3
4.16: -15.2
4.66: -9.2
5.16: -5.6
6.16: -2.2
7.16: -1.1
9.16: -0.3

## CC[C@@H]1CS1 and CNC(C)=O, S···H

2.54: -10.8
2.74: -20.1
2.94: -22.2
3.14: -21.1
3.34: -18.5
3.64: -14.4
3.94: -10.9
4.44: -6.8
4.94: -4.3
5.94: -2.0
6.94: -1.1
8.94: -0.4

## c1ccccc1 and Cc1ccccc1, C···C

2.91: -7.8
3.11: -15.3
3.31: -17.0
3.51: -16.0
3.71: -14.0
4.01: -10.7
4.31: -7.8
4.81: -4.5
5.31: -2.6
6.31: -1.0
7.31: -0.4
9.31: -0.1

## Br[C@@H]1CS1 and C, S···C

3.63: -2.8
3.83: -6.2
4.03: -7.0
4.23: -6.5
4.43: -5.6
4.73: -4.2
5.03: -3.0
5.53: -1.7
6.03: -0.9
7.03: -0.3
8.03: -0.1
10.03: 0.0

## CS[C@@H](C)C=O and C1CO1, C···O

2.32: -12.2
2.52: -23.3
2.72: -25.8
2.92: -24.4
3.12: -21.5
3.42: -16.8
3.72: -12.7
4.22: -8.0
4.72: -5.2
5.72: -2.4
6.72: -1.3
8.72: -0.5

## N[C@@H]1CCO1 and Br, O···Br

2.72: -13.4
2.92: -34.3
3.12: -38.7
3.32: -36.4
3.52: -31.4
3.82: -23.4
4.12: -16.7
4.62: -9.2
5.12: -5.0
6.12: -1.6
7.12: -0.7
9.12: -0.1